Enthalpies of isomers (calculated, gas phase, 298.15 K):

C10H10O2 (±2 kJ/mol):

isomer: relative enthalpy (kJ/mol)
- C#CCC(=O)O[C@@H](C=C)CC#C: 375.8
- C#CC[C@@H](O)/C=C/c1ccco1: 272.4
- COc1ccc(C=C=CO)cc1: 201.6
- CC(=O)c1cccc([C@@H]2CO2)c1: 100.0
- O=C=C(CCO)c1ccccc1: 87.0
- O=C(/C=C/c1ccccc1)CO: 47.9
- CC(=O)O/C=C\c1ccccc1: 9.9
- CCC(=O)c1cccc(C=O)c1: 0.0

C10H20N4O (±1 kJ/mol):

- C=C[C@@H]1NO[C@@H]2[C@@H]1CC[C@]2(NN)N(C)C: 65.2
- C=C[C@@H]1NO[C@@H]2[C@@H]1CC[C@@]2(NN)N(C)C: 50.8
- C=C[C@@H]1NO[C@@H]2[C@H]1CC[C@]2(NN)N(C)C: 4.7
- C=C[C@@H]1NO[C@H]2[C@@H]1CC[C@@]2(NN)N(C)C: 0.0